Conformers (calculated, isolated molecules, atoms numbered as in the SMILES, hydrogens last, ±0.004 eV)

Oc1nccc([SiH3])n1

conformer	shape	relative energy (eV)
1	H9-O1-C2-N3 180°	0.000
2	H9-O1-C2-N3 0°	0.003

Sc1nccc(C2CCC2)n1

conformer	shape	relative energy (eV)
1	H12-S1-C2-N3 0°; C5-C6-C7-C8 -128°	0.000
2	H12-S1-C2-N3 -180°; C5-C6-C7-C8 -128°	0.007
3	H12-S1-C2-N3 -1°; C5-C6-C7-C8 -143°	0.046
4	H12-S1-C2-N3 180°; C5-C6-C7-C8 -37°	0.049
5	H12-S1-C2-N3 0°; C5-C6-C7-C8 -52°	0.052

[SiH3]c1ccnc([SiH3])n1

conformer	shape	relative energy (eV)
1	differs in other angles	0.000
2	differs in other angles	0.001